## Table of single atoms of Be and O, Be9O13, computed

Start (Å):
O -2.86 -1.94 0.01
O -1.56 -1.90 0.08
O -0.13 -2.05 -0.02
Be 1.27 -2.04 0.02
O 2.55 -1.92 -0.02
Be 2.92 -0.92 -0.17
Be 2.95 0.56 0.02
O 3.01 1.86 0.07
O 1.59 1.89 -0.04
O 0.07 1.94 -0.03
Be -1.24 2.03 -0.01
Be -2.72 1.93 0.03
O -3.00 0.87 -0.02
Be -2.96 -0.58 -0.09
O -2.95 -2.01 -1.52
O -2.94 -1.96 -2.89
O -3.02 1.90 -1.46
O -2.97 1.94 -2.96
O 2.99 -2.01 -1.45
Be 2.88 -1.96 -3.02
Be 2.99 2.00 -1.55
Be 3.01 1.96 -3.01

Relaxed: Be9O11 and O2 (oxygen)
Energy released: 6082 kJ/mol, ±2%

Heated to 2200 K, 1.5 ps at each temperature: Be9O9 and 2 O2 (oxygen)